# Bonds broken and formed (calculated, gas phase, 298.15 K, bond dissociation enthalpies in kcal/mol, machine-learned potential, ±0.6 kcal/mol)

FC(F)(F)COc1cccc(C(F)(F)F)c1 + chlorine (ClCl) → FC(F)(F)c1cccc(OC(Cl)C(F)(F)F)c1 + hydrogen chloride (Cl): ΔH -26.7 kcal/mol
  broken: C-H in FC(F)(F)COc1cccc(C(F)(F)F)c1 97.9, Cl-Cl in chlorine (ClCl) 57.8
  formed: C-Cl in FC(F)(F)c1cccc(OC(Cl)C(F)(F)F)c1 79.4, H-Cl in hydrogen chloride (Cl) 103.0

FC(F)(F)c1cccc(OCCl)c1 + hydrogen chloride (Cl) → ClCOc1cccc(Cl)c1 + fluoroform (FC(F)F): ΔH 10.0 kcal/mol
  broken: C-C in FC(F)(F)c1cccc(OCCl)c1 110.2, Cl-H in hydrogen chloride (Cl) 103.0
  formed: C-Cl in ClCOc1cccc(Cl)c1 96.6, C-H in fluoroform (FC(F)F) 106.6

Fc1cccc(OCC(F)(F)F)c1 + hydrogen chloride (Cl) → Fc1cccc(Cl)c1 + OCC(F)(F)F: ΔH 0.7 kcal/mol
  broken: C-O in Fc1cccc(OCC(F)(F)F)c1 101.6, Cl-H in hydrogen chloride (Cl) 103.0
  formed: C-Cl in Fc1cccc(Cl)c1 96.4, O-H in OCC(F)(F)F 107.5